Deprotonation enthalpies, computed (gas phase, 298.15 K, machine-learned potential, ±2 kJ/mol)

C#Cc1cc(SC)ccc1C=C:

ion formed	atom	deprotonation enthalpy (kJ/mol)
[C-]#Cc1cc(SC)ccc1C=C	C	1532.0

C#Cc1ccc(Br)c(OC)c1:

ion formed	atom	deprotonation enthalpy (kJ/mol)
[C-]#Cc1ccc(Br)c(OC)c1	C	1533.8

C#Cc1ccc(C#C)c(C(F)(F)F)c1:

ion formed	atom	deprotonation enthalpy (kJ/mol)
[C-]#Cc1ccc(C#C)c(C(F)(F)F)c1	C	1510.6
[C-]#Cc1ccc(C#C)cc1C(F)(F)F	C	1512.5

C#Cc1ccc(C(=O)OC)c(C(=O)O)c1:

ion formed	atom	deprotonation enthalpy (kJ/mol)
C#Cc1ccc(C(=O)OC)c(C(=O)[O-])c1	O	1385.3
[C-]#Cc1ccc(C(=O)OC)c(C(=O)O)c1	C	1514.5